**Effects of one substituent, calculated (isolated molecules, 298.15 K, from a machine-learned potential, ±0.02 eV)**

Bond dissociation enthalpy

substituent: molecule, product, bond dissociation enthalpy (eV)
hydroxymethyl: CCc1cccc(C(=O)NCCO)c1, CCc1cccc(C(=O)N[CH]CO)c1 + [H], 4.045
fluoro: CCc1cccc(C(=O)NCF)c1, CCc1cccc(C(=O)N[CH]F)c1 + [H], 4.237
methylsulfonyl: CCc1cccc(C(=O)NCS(C)(=O)=O)c1, CCc1cccc(C(=O)N[CH]S(C)(=O)=O)c1 + [H], 4.026
cyano: CCc1cccc(C(=O)NCC#N)c1, CCc1cccc(C(=O)N[CH]C#N)c1 + [H], 3.646
methoxycarbonyl: CCc1cccc(C(=O)NCC(=O)OC)c1, CCc1cccc(C(=O)N[CH]C(=O)OC)c1 + [H], 3.631
dimethylamino: CCc1cccc(C(=O)NCN(C)C)c1, CCc1cccc(C(=O)N[CH]N(C)C)c1 + [H], 4.023
vinyl: C=CCNC(=O)c1cccc(CC)c1, C=C[CH]NC(=O)c1cccc(CC)c1 + [H], 3.425
bromo: CCc1cccc(C(=O)NCBr)c1, CCc1cccc(C(=O)N[CH]Br)c1 + [H], 4.136
hydroxy: CCc1cccc(C(=O)NCO)c1, CCc1cccc(C(=O)N[CH]O)c1 + [H], 4.017
amino: CCc1cccc(C(=O)NCN)c1, CCc1cccc(C(=O)N[CH]N)c1 + [H], 4.041
ethyl: CCCNC(=O)c1cccc(CC)c1, CC[CH]NC(=O)c1cccc(CC)c1 + [H], 4.026
isopropyl: CCc1cccc(C(=O)NCC(C)C)c1, CCc1cccc(C(=O)N[CH]C(C)C)c1 + [H], 4.053
methoxy: CCc1cccc(C(=O)NCOC)c1, CCc1cccc(C(=O)N[CH]OC)c1 + [H], 4.085
acetoxy: CCc1cccc(C(=O)NCOC(C)=O)c1, CCc1cccc(C(=O)N[CH]OC(C)=O)c1 + [H], 4.291
aminomethyl: CCc1cccc(C(=O)NCCN)c1, CCc1cccc(C(=O)N[CH]CN)c1 + [H], 3.967
formyl: CCc1cccc(C(=O)NCC=O)c1, CCc1cccc(C(=O)N[CH]C=O)c1 + [H], 3.442
nitro: CCc1cccc(C(=O)NC[N+](=O)[O-])c1, CCc1cccc(C(=O)N[CH][N+](=O)[O-])c1 + [H], 3.784
methyl: CCNC(=O)c1cccc(CC)c1, C[CH]NC(=O)c1cccc(CC)c1 + [H], 4.008
acetamido: CCc1cccc(C(=O)NCNC(C)=O)c1, CCc1cccc(C(=O)N[CH]NC(C)=O)c1 + [H], 3.972
carbamoyl: CCc1cccc(C(=O)NCC(N)=O)c1, CCc1cccc(C(=O)N[CH]C(N)=O)c1 + [H], 3.661

hydroxymethyl: NCC(CO)CC(N)=O, NCC([CH]C(N)=O)CO + [H], 4.273
amino: NCC(N)CC(N)=O, NCC(N)[CH]C(N)=O + [H], 4.167
methyl: CC(CN)CC(N)=O, CC([CH]C(N)=O)CN + [H], 4.158
ethyl: CCC(CN)CC(N)=O, CCC([CH]C(N)=O)CN + [H], 4.167
H: NCCCC(N)=O, NCC[CH]C(N)=O + [H], 4.144
vinyl: C=CC(CN)CC(N)=O, C=CC([CH]C(N)=O)CN + [H], 4.177

Hydrogenation of the C=O bond with [H][H]

substituent: molecule, product, reaction enthalpy (eV)
dimethylamino: CC(=O)CC(=O)N(C)C, CC(O)CC(=O)N(C)C, -0.742
nitro: CC(=O)CC(=O)[N+](=O)[O-], CC(O)CC(=O)[N+](=O)[O-], -0.719
methylthio: CSC(=O)CC(C)=O, CSC(=O)CC(C)O, -0.756
mercapto: CC(=O)CC(=O)S, CC(O)CC(=O)S, -0.772
hydroxy: CC(=O)CC(=O)O, CC(O)CC(=O)O, -0.781
bromo: CC(=O)CC(=O)Br, CC(O)CC(=O)Br, -0.745
methyl: acetylacetone (CC(=O)CC(C)=O), CC(=O)CC(C)O, -0.736
chloro: CC(=O)CC(=O)Cl, CC(O)CC(=O)Cl, -0.745